Bond lengths and angles (computed, gas phase, atoms numbered as in the SMILES, hydrogens last):

O=C/C=C/[C@@H](O)Cl:

| bond | length (Å) |
| --- | --- |
| O1=C2 | 1.210 |
| C2-C3 | 1.470 |
| C3=C4 | 1.335 |
| C4-C5 | 1.488 |
| C5-O6 | 1.377 |
| C5-Cl7 | 1.819 |

| angle | value (degrees) |
| --- | --- |
| O1-C2-C3 | 123.8 |
| C2-C3-C4 | 119.6 |
| C3-C4-C5 | 124.1 |
| C4-C5-O6 | 110.5 |
| C4-C5-Cl7 | 107.8 |
| O6-C5-Cl7 | 111.2 |

O=C/C=C\[C@@H](O)Cl:

| bond | length (Å) |
| --- | --- |
| O1=C2 | 1.218 |
| C2-C3 | 1.469 |
| C3=C4 | 1.344 |
| C4-C5 | 1.500 |
| C5-O6 | 1.354 |
| C5-Cl7 | 1.845 |

| angle | value (degrees) |
| --- | --- |
| O1-C2-C3 | 126.6 |
| C2-C3-C4 | 128.8 |
| C3-C4-C5 | 130.5 |
| C4-C5-O6 | 118.6 |
| C4-C5-Cl7 | 103.8 |
| O6-C5-Cl7 | 112.5 |

O=C/C=C/C(O)O:

| bond | length (Å) |
| --- | --- |
| O1=C2 | 1.210 |
| C2-C3 | 1.470 |
| C3=C4 | 1.336 |
| C4-C5 | 1.497 |
| C5-O6 | 1.407 |
| C5-O7 | 1.398 |

| angle | value (degrees) |
| --- | --- |
| O1-C2-C3 | 124.0 |
| C2-C3-C4 | 119.8 |
| C3-C4-C5 | 125.1 |
| C4-C5-O6 | 110.9 |
| C4-C5-O7 | 108.6 |
| O6-C5-O7 | 111.9 |

O=C/C=C\C(O)O:

| bond | length (Å) |
| --- | --- |
| O1=C2 | 1.218 |
| C2-C3 | 1.469 |
| C3=C4 | 1.341 |
| C4-C5 | 1.505 |
| C5-O6 | 1.406 |
| C5-O7 | 1.394 |

| angle | value (degrees) |
| --- | --- |
| O1-C2-C3 | 125.0 |
| C2-C3-C4 | 124.2 |
| C3-C4-C5 | 125.1 |
| C4-C5-O6 | 112.3 |
| C4-C5-O7 | 106.2 |
| O6-C5-O7 | 108.2 |

O=C/C=C/[C@@H](O)[SiH3]:

| bond | length (Å) |
| --- | --- |
| O1=C2 | 1.211 |
| C2-C3 | 1.466 |
| C3=C4 | 1.340 |
| C4-C5 | 1.487 |
| C5-O6 | 1.420 |
| C5-Si7 | 1.901 |

| angle | value (degrees) |
| --- | --- |
| O1-C2-C3 | 124.2 |
| C2-C3-C4 | 119.9 |
| C3-C4-C5 | 125.5 |
| C4-C5-O6 | 113.9 |
| C4-C5-Si7 | 110.2 |
| O6-C5-Si7 | 105.9 |

O=C/C=C/[C@@H](O)c1ccc(Cl)cc1:

| bond | length (Å) |
| --- | --- |
| O1=C2 | 1.211 |
| C2-C3 | 1.467 |
| C3=C4 | 1.336 |
| C4-C5 | 1.496 |
| C5-O6 | 1.416 |
| C5-C7 | 1.514 |
| C7:C8 | 1.390 |
| C8:C9 | 1.392 |
| C9:C10 | 1.386 |
| C10-Cl11 | 1.730 |
| C10:C12 | 1.391 |
| C12:C13 | 1.387 |
| C13:C7 | 1.396 |

| angle | value (degrees) |
| --- | --- |
| O1-C2-C3 | 124.2 |
| C2-C3-C4 | 119.6 |
| C3-C4-C5 | 125.1 |
| C4-C5-O6 | 108.2 |
| C4-C5-C7 | 110.6 |
| O6-C5-C7 | 111.9 |
| C5-C7-C8 | 121.0 |
| C5-C7-C13 | 119.8 |
| C8-C7-C13 | 119.3 |
| C7-C8-C9 | 120.8 |
| C8-C9-C10 | 119.0 |
| C9-C10-Cl11 | 119.5 |
| C9-C10-C12 | 121.2 |
| Cl11-C10-C12 | 119.3 |